**Conformers (calculated, gas phase, atoms numbered as in the SMILES, hydrogens last, machine-learned potential, ±0.1 kcal/mol)**

C=C/C=C/[C@H]1C[C@H]1C

conformer: shape | ΔE (kcal/mol)
1: C1-C2-C3-C4 -180°; C3-C4-C5-C6 147° | 0.00
2: C1-C2-C3-C4 180°; C3-C4-C5-C6 16° | 0.65
3: C1-C2-C3-C4 -3°; C3-C4-C5-C6 148° | 3.51
4: C1-C2-C3-C4 -33°; C3-C4-C5-C6 23° | 3.94

C=C/C=C/[C@H]1C[C@@H]1C

1: C1-C2-C3-C4 -180°; C3-C4-C5-C6 15° | 0.00
2: C1-C2-C3-C4 -180°; C3-C4-C5-C6 -88° | 0.22
3: C1-C2-C3-C4 -34°; C3-C4-C5-C6 21° | 3.28
4: C1-C2-C3-C4 -34°; C3-C4-C5-C6 -37° | 3.49
5: C1-C2-C3-C4 34°; C3-C4-C5-C6 -93° | 3.49

C=C/C=C\[C@H]1C[C@H]1C

1: C1-C2-C3-C4 -179°; C3-C4-C5-C6 -153° | 0.00
2: C1-C2-C3-C4 179°; C3-C4-C5-C6 56° | 0.27
3: C1-C2-C3-C4 36°; C3-C4-C5-C6 167° | 1.87
4: C1-C2-C3-C4 -40°; C3-C4-C5-C6 129° | 2.21